Conformers, computed (gas phase, atoms numbered as in the SMILES, hydrogens last, ±0.4 kJ/mol):

C[C@H]1C[C@H](Cl)CCC1=O

conformer: shape, relative energy (kJ/mol)
1: differs in other angles, 0.00
2: differs in other angles, 9.75
3: differs in other angles, 17.13
4: differs in other angles, 22.94

C[C@H]1C[C@@H](Cl)CCC1=O

1: differs in other angles, 0.00
2: differs in other angles, 11.06
3: differs in other angles, 14.68